## Conformers (computed, gas phase, atoms numbered as in the SMILES, hydrogens last, ±0.4 kJ/mol)

### CO[C@@]1(C(F)(F)F)C[C@@H](C(=O)CC(C)(C)C)[C@@H]1S

conformer: shape | relative energy (kJ/mol)
- 1: C1-O2-C3-C4 76°; O2-C3-C4-F5 57°; C8-C9-C10-O11 37°; C9-C10-C12-C13 -177°; C10-C12-C13-C14 61° | 0.0
- 2: C1-O2-C3-C4 75°; O2-C3-C4-F5 -63°; C8-C9-C10-O11 4°; C9-C10-C12-C13 101°; C10-C12-C13-C14 -57° | 0.5
- 3: C1-O2-C3-C4 172°; O2-C3-C4-F5 62°; C8-C9-C10-O11 37°; C9-C10-C12-C13 -175°; C10-C12-C13-C14 -61° | 2.4
- 4: C1-O2-C3-C4 170°; O2-C3-C4-F5 -179°; C8-C9-C10-O11 40°; C9-C10-C12-C13 91°; C10-C12-C13-C14 -177° | 3.1
- 5: C1-O2-C3-C4 76°; O2-C3-C4-F5 53°; C8-C9-C10-O11 103°; C9-C10-C12-C13 176°; C10-C12-C13-C14 -60° | 4.5

### CO[C@@]1(C(F)(F)F)C[C@@H](C(=O)CC(C)(C)C)[C@H]1S

- 1: C1-O2-C3-C4 -90°; O2-C3-C4-F5 -176°; C8-C9-C10-O11 7°; C9-C10-C12-C13 -169°; C10-C12-C13-C14 176° | 0.0
- 2: C1-O2-C3-C4 56°; O2-C3-C4-F5 168°; C8-C9-C10-O11 7°; C9-C10-C12-C13 -173°; C10-C12-C13-C14 59° | 0.3
- 3: C1-O2-C3-C4 55°; O2-C3-C4-F5 49°; C8-C9-C10-O11 6°; C9-C10-C12-C13 104°; C10-C12-C13-C14 67° | 1.5
- 4: C1-O2-C3-C4 -77°; O2-C3-C4-F5 -174°; C8-C9-C10-O11 6°; C9-C10-C12-C13 103°; C10-C12-C13-C14 67° | 4.2
- 5: C1-O2-C3-C4 -82°; O2-C3-C4-F5 -175°; C8-C9-C10-O11 -7°; C9-C10-C12-C13 105°; C10-C12-C13-C14 -174° | 8.1